# Bonds broken and formed (computed, isolated molecules, 298.15 K, bond dissociation enthalpies in kcal/mol, from a machine-learned potential, ±0.5 kcal/mol)

C#CCC(O)=CC(=C)C + hydrogen chloride (Cl) → chloroacetylene (C#CCl) + C=C(C)C=C(C)O; broken C-C in C#CCC(O)=CC(=C)C 108.1, Cl-H in hydrogen chloride (Cl) 103.0; formed C-Cl in chloroacetylene (C#CCl) 109.6, C-H in C=C(C)C=C(C)O 85.9; ΔH 211.1 - 195.5 = 15.6 kcal/mol

CCc1cscc1Br + methane (C) → CC(C)c1cscc1Br + hydrogen ([H][H]); broken C-H in CCc1cscc1Br 87.9, C-H in methane (C) 104.7; formed C-C in CC(C)c1cscc1Br 76.1, H-H in hydrogen ([H][H]) 104.1; ΔH 192.6 - 180.2 = 12.4 kcal/mol

C#CCC1COOC1 + ammonia (N) → aminomethylacetylene (C#CCN) + C1COOC1; broken C-C in C#CCC1COOC1 78.6, N-H in ammonia (N) 107.2; formed C-N in aminomethylacetylene (C#CCN) 73.8, C-H in C1COOC1 100.1; ΔH 185.8 - 173.9 = 11.9 kcal/mol